**Enthalpies of homolysis, calculated (isolated molecules, 298.15 K, from a machine-learned potential, ±2 kJ/mol)**

**CS(=O)(=O)C(=Cc1ccccc1)C1CC1**

bond,radicals formed,enthalpy of homolysis (kJ/mol)
C-S,[CH3] + O=[S](=O)C(=Cc1ccccc1)C1CC1,299.1
C-S,C[S](=O)=O + [C](=Cc1ccccc1)C1CC1,326.5
C-H,CS(=O)(=O)C(=Cc1ccccc1)[C]1CC1 + [H],388.2
C-H,CS(=O)(=O)C(=[C]c1ccccc1)C1CC1 + [H],426.7
C-H,[CH2]S(=O)(=O)C(=Cc1ccccc1)C1CC1 + [H],436.9
C-H,CS(=O)(=O)C(=Cc1ccccc1)C1[CH]C1 + [H],455.8
C-C,CS(=O)(=O)[C]=Cc1ccccc1 + [CH]1CC1,462.3
C-H,CS(=O)(=O)C(=Cc1[c]cccc1)C1CC1 + [H],465.2
C-H,CS(=O)(=O)C(=Cc1c[c]ccc1)C1CC1 + [H],471.7
C-H,CS(=O)(=O)C(=Cc1cc[c]cc1)C1CC1 + [H],472.7
C-C,[CH]=C(C1CC1)S(C)(=O)=O + [c]1ccccc1,486.8

**CS(=O)C(=CCCl)C1CC1**

bond,radicals formed,enthalpy of homolysis (kJ/mol)
C-S,[CH3] + O=[S]C(=CCCl)C1CC1,216.3
C-S,C[S]=O + ClCC=[C]C1CC1,257.2
C-Cl,[CH2]C=C(C1CC1)S(C)=O + [Cl],285.2
C-H,CS(=O)C(=C[CH]Cl)C1CC1 + [H],355.9
C-H,CS(=O)C(=CCCl)[C]1CC1 + [H],397.0
C-C,[CH]=C(C1CC1)S(C)=O + [CH2]Cl,414.6
C-H,[CH2]S(=O)C(=CCCl)C1CC1 + [H],425.6
C-H,CS(=O)C(=[C]CCl)C1CC1 + [H],453.5
C-H,CS(=O)C(=CCCl)C1[CH]C1 + [H],457.7
C-C,CS(=O)[C]=CCCl + [CH]1CC1,462.5

**CS(=O)C(=Cc1ccc(Cl)cc1)C1CC1**

bond,radicals formed,enthalpy of homolysis (kJ/mol)
C-S,[CH3] + O=[S]C(=Cc1ccc(Cl)cc1)C1CC1,213.2
C-S,C[S]=O + Clc1ccc(C=[C]C2CC2)cc1,255.7
C-H,CS(=O)C(=Cc1ccc(Cl)cc1)[C]1CC1 + [H],389.5
C-Cl,CS(=O)C(=Cc1cc[c]cc1)C1CC1 + [Cl],406.5
C-H,[CH2]S(=O)C(=Cc1ccc(Cl)cc1)C1CC1 + [H],426.0
C-H,CS(=O)C(=[C]c1ccc(Cl)cc1)C1CC1 + [H],428.5
C-C,CS(=O)[C]=Cc1ccc(Cl)cc1 + [CH]1CC1,454.0
C-H,CS(=O)C(=Cc1ccc(Cl)cc1)C1[CH]C1 + [H],456.2
C-H,CS(=O)C(=Cc1[c]cc(Cl)cc1)C1CC1 + [H],466.9
C-H,CS(=O)C(=Cc1c[c]c(Cl)cc1)C1CC1 + [H],478.3
C-C,[CH]=C(C1CC1)S(C)=O + Clc1cc[c]cc1,490.4

**CS(=O)C=C(N)C1CC1**

bond,radicals formed,enthalpy of homolysis (kJ/mol)
C-S,[CH3] + NC(=C[S]=O)C1CC1,203.1
C-S,C[S]=O + [CH]=C(N)C1CC1,299.2
N-H,CS(=O)C=C([NH])C1CC1 + [H],390.2
C-H,CS(=O)C=C(N)[C]1CC1 + [H],411.5
C-H,[CH2]S(=O)C=C(N)C1CC1 + [H],426.9
C-N,CS(=O)C=[C]C1CC1 + [NH2],430.7
C-C,CS(=O)C=[C]N + [CH]1CC1,445.6
C-H,CS(=O)C=C(N)C1[CH]C1 + [H],456.1
C-H,CS(=O)[C]=C(N)C1CC1 + [H],465.0

**CSC=C(B(O)O)C1CC1**

bond,radicals formed,enthalpy of homolysis (kJ/mol)
C-S,[CH3] + OB(O)C(=C[S])C1CC1,268.9
C-S,C[S] + [CH]=C(B(O)O)C1CC1,363.4
C-H,CSC=C(B(O)O)[C]1CC1 + [H],384.2
C-H,[CH2]SC=C(B(O)O)C1CC1 + [H],393.3
C-H,CS[C]=C(B(O)O)C1CC1 + [H],427.7
C-C,CSC=[C]B(O)O + [CH]1CC1,434.4
O-H,CSC=C(B([O])O)C1CC1 + [H],449.9
C-H,CSC=C(B(O)O)C1[CH]C1 + [H],450.4
C-B,CSC=[C]C1CC1 + O[B]O,478.4
B-O,CSC=C([B]O)C1CC1 + [OH],625.4

**CSC=C(CCl)C1CC1**

bond,radicals formed,enthalpy of homolysis (kJ/mol)
C-S,[CH3] + [S]C=C(CCl)C1CC1,272.9
C-Cl,[CH2]C(=CSC)C1CC1 + [Cl],281.1
C-H,CSC=C([CH]Cl)C1CC1 + [H],349.2
C-S,C[S] + [CH]=C(CCl)C1CC1,361.5
C-H,CSC=C(CCl)[C]1CC1 + [H],387.2
C-H,[CH2]SC=C(CCl)C1CC1 + [H],393.2
C-C,CSC=[C]C1CC1 + [CH2]Cl,401.6
C-H,CS[C]=C(CCl)C1CC1 + [H],430.3
C-H,CSC=C(CCl)C1[CH]C1 + [H],453.8
C-C,CSC=[C]CCl + [CH]1CC1,460.8